Enthalpies of homolysis (computed, gas phase, 298.15 K, from a machine-learned potential, ±2 kJ/mol):

**C[Si](C)(C)C1C=C1C(F)F**

bond	radicals formed	enthalpy of homolysis (kJ/mol)
C-H	C[Si](C)(C)C1[C]=C1C(F)F + hydrogen atom ([H])	454
C-C	C[Si](C)(C)C1[C]=C1 + F[CH]F	424
C-H	[CH2][Si](C)(C)C1C=C1C(F)F + hydrogen atom ([H])	423
C-F	C[Si](C)(C)C1C=C1[CH]F + fluorine atom ([F])	419
C-H	C[Si](C)(C)[C]1C=C1C(F)F + hydrogen atom ([H])	386
C-Si	methyl radical ([CH3]) + C[Si](C)C1C=C1C(F)F	386
C-Si	C[Si](C)C + FC(F)C1=C[CH]1	378
C-H	C[Si](C)(C)C1C=C1[C](F)F + hydrogen atom ([H])	362

**CC(=O)C1CCN(S(C)(=O)=O)C(=O)C1**

bond	radicals formed	enthalpy of homolysis (kJ/mol)
C-H	[CH2]S(=O)(=O)N1CCC(C(C)=O)CC1=O + hydrogen atom ([H])	433
C-H	CC(=O)C1[CH]CN(S(C)(=O)=O)C(=O)C1 + hydrogen atom ([H])	412
C-H	[CH2]C(=O)C1CCN(S(C)(=O)=O)C(=O)C1 + hydrogen atom ([H])	402
C-H	CC(=O)C1C[CH]N(S(C)(=O)=O)C(=O)C1 + hydrogen atom ([H])	393
C-H	CC(=O)C1[CH]C(=O)N(S(C)(=O)=O)CC1 + hydrogen atom ([H])	391
C-H	CC(=O)[C]1CCN(S(C)(=O)=O)C(=O)C1 + hydrogen atom ([H])	374
C-C	methyl radical ([CH3]) + CS(=O)(=O)N1CCC([C]=O)CC1=O	355
C-C	acetyl radical (C[C]=O) + CS(=O)(=O)N1CC[CH]CC1=O	336
C-S	CC(=O)C1CCN([S](=O)=O)C(=O)C1 + methyl radical ([CH3])	318
N-S	CC(=O)C1CC[N]C(=O)C1 + C[S](=O)=O	312

**NC(=O)CNC(=O)OCC(=O)O**

bond	radicals formed	enthalpy of homolysis (kJ/mol)
N-H	[NH]C(=O)CNC(=O)OCC(=O)O + hydrogen atom ([H])	480
O-H	NC(=O)CNC(=O)OCC([O])=O + hydrogen atom ([H])	467
C-O	NC(=O)CNC(=O)OC[C]=O + hydroxyl radical ([OH])	459
N-H	NC(=O)C[N]C(=O)OCC(=O)O + hydrogen atom ([H])	454
C-N	[NH]CC(N)=O + O=[C]OCC(=O)O	430
C-N	amino radical ([NH2]) + O=[C]CNC(=O)OCC(=O)O	424
C-O	NC(=O)CN[C]=O + [O]CC(=O)O	424
C-N	[CH2]C(N)=O + [NH]C(=O)OCC(=O)O	396
C-H	NC(=O)CNC(=O)O[CH]C(=O)O + hydrogen atom ([H])	387
C-C	[CH2]OC(=O)NCC(N)=O + O=[C]O	378
C-H	NC(=O)[CH]NC(=O)OCC(=O)O + hydrogen atom ([H])	358
C-O	NC(=O)CNC([O])=O + [CH2]C(=O)O	351
C-C	N[C]=O + [CH2]NC(=O)OCC(=O)O	346

**C=CCNC=CCl**

bond	radicals formed	enthalpy of homolysis (kJ/mol)
C-H	C=CCNC=[C]Cl + hydrogen atom ([H])	473
C-H	[CH]=CCNC=CCl + hydrogen atom ([H])	467
C-H	C=[C]CNC=CCl + hydrogen atom ([H])	452
C-H	C=CCN[C]=CCl + hydrogen atom ([H])	447
C-N	C=CC[NH] + [CH]=CCl	429
C-Cl	[CH]=CNCC=C + chlorine atom ([Cl])	408
C-C	vinyl radical ([CH]=C) + [CH2]NC=CCl	385
N-H	C=CC[N]C=CCl + hydrogen atom ([H])	360
C-H	C=C[CH]NC=CCl + hydrogen atom ([H])	323
C-N	allyl radical ([CH2]C=C) + [NH]C=CCl	237

**CCc1cccc(OCOC(C)=O)c1**

bond	radicals formed	enthalpy of homolysis (kJ/mol)
C-H	CCc1[c]ccc(OCOC(C)=O)c1 + hydrogen atom ([H])	475
C-H	CCc1cc[c]c(OCOC(C)=O)c1 + hydrogen atom ([H])	474
C-H	CCc1[c]c(OCOC(C)=O)ccc1 + hydrogen atom ([H])	472
C-H	CCc1c[c]cc(OCOC(C)=O)c1 + hydrogen atom ([H])	470
C-C	ethyl radical ([CH2]C) + CC(=O)OCOc1c[c]ccc1	427
C-H	[CH2]Cc1cccc(OCOC(C)=O)c1 + hydrogen atom ([H])	425
C-O	CCc1c[c]ccc1 + CC(=O)OC[O]	417
C-H	CCc1cccc(O[CH]OC(C)=O)c1 + hydrogen atom ([H])	414
C-H	[CH2]C(=O)OCOc1cccc(CC)c1 + hydrogen atom ([H])	413
C-O	CCc1cccc(OC[O])c1 + acetyl radical (C[C]=O)	406
C-C	CCc1cccc(OCO[C]=O)c1 + methyl radical ([CH3])	393
C-O	[CH2]Oc1cccc(CC)c1 + CC([O])=O	374
C-H	C[CH]c1cccc(OCOC(C)=O)c1 + hydrogen atom ([H])	365
C-C	methyl radical ([CH3]) + [CH2]c1cccc(OCOC(C)=O)c1	324
C-O	CCc1cccc([O])c1 + [CH2]OC(C)=O	288

**COCC=CC(=O)CCO**

bond	radicals formed	enthalpy of homolysis (kJ/mol)
C-H	COC[C]=CC(=O)CCO + hydrogen atom ([H])	463
C-H	COCC=[C]C(=O)CCO + hydrogen atom ([H])	460
O-H	COCC=CC(=O)CC[O] + hydrogen atom ([H])	451
C-C	[CH]=CCOC + O=[C]CCO	412
C-C	[CH2]OC + [CH]=CC(=O)CCO	412
C-H	[CH2]OCC=CC(=O)CCO + hydrogen atom ([H])	405
C-O	[CH2]CC(=O)C=CCOC + hydroxyl radical ([OH])	403
C-H	COCC=CC(=O)C[CH]O + hydrogen atom ([H])	396
C-H	COCC=CC(=O)[CH]CO + hydrogen atom ([H])	390
C-C	COCC=C[C]=O + [CH2]CO	361
C-O	methyl radical ([CH3]) + [O]CC=CC(=O)CCO	353
C-C	[CH2]C(=O)C=CCOC + [CH2]O	348
C-H	CO[CH]C=CC(=O)CCO + hydrogen atom ([H])	319
C-O	methoxy radical (C[O]) + [CH2]C=CC(=O)CCO	285

**Oc1cc2cccc(O)c2[nH]1**

bond	radicals formed	enthalpy of homolysis (kJ/mol)
C-H	Oc1[c]c2cccc(O)c2[nH]1 + hydrogen atom ([H])	505
C-O	hydroxyl radical ([OH]) + Oc1cccc2c[c][nH]c12	490
C-H	Oc1cc2[c]ccc(O)c2[nH]1 + hydrogen atom ([H])	477
C-H	Oc1cc2cc[c]c(O)c2[nH]1 + hydrogen atom ([H])	477
C-H	Oc1cc2c[c]cc(O)c2[nH]1 + hydrogen atom ([H])	472
C-O	Oc1cc2ccc[c]c2[nH]1 + hydroxyl radical ([OH])	468
O-H	[O]c1cccc2cc(O)[nH]c12 + hydrogen atom ([H])	337
N-H	OC1=Cc2cccc(O)c2[N]1 + hydrogen atom ([H])	336
O-H	[O]c1cc2cccc(O)c2[nH]1 + hydrogen atom ([H])	293

**CC(C)CC=NCCO**

bond	radicals formed	enthalpy of homolysis (kJ/mol)
O-H	CC(C)CC=NCC[O] + hydrogen atom ([H])	446
C-H	[CH2]C(C)CC=NCCO + hydrogen atom ([H])	426
C-H	C[C](C)CC=NCCO + hydrogen atom ([H])	406
C-H	CC(C)C[C]=NCCO + hydrogen atom ([H])	405
C-O	[CH2]CN=CCC(C)C + hydroxyl radical ([OH])	403
C-H	CC(C)CC=NC[CH]O + hydrogen atom ([H])	399
C-C	[CH2]C(C)C + [CH]=NCCO	381
C-C	methyl radical ([CH3]) + C[CH]CC=NCCO	371
C-H	CC(C)[CH]C=NCCO + hydrogen atom ([H])	367
C-H	CC(C)CC=N[CH]CO + hydrogen atom ([H])	365
C-C	[CH2]N=CCC(C)C + [CH2]O	324
C-N	CC(C)CC=[N] + [CH2]CO	322
C-C	isopropyl radical (C[CH]C) + [CH2]C=NCCO	322